Bond dissociation enthalpies (computed, gas phase, 298.15 K, ±0.4 kcal/mol):

CN(C=O)C[N+](=O)[O-]

| bond | radicals formed | bond dissociation enthalpy (kcal/mol) |
| --- | --- | --- |
| C-N | methyl radical, [CH3] + O=C[N]C[N+](=O)[O-] | 96.6 |
| C-N | C[N]C[N+](=O)[O-] + formyl radical, [CH]=O | 96.2 |
| C-N | C[N]C=O + [CH2][N+](=O)[O-] | 93.8 |
| C-H | [CH2]N(C=O)C[N+](=O)[O-] + hydrogen atom, [H] | 96.2 |
| C-H | CN([C]=O)C[N+](=O)[O-] + hydrogen atom, [H] | 95.3 |
| C-H | CN([CH][N+](=O)[O-])C=O + hydrogen atom, [H] | 93.3 |
| C-N | [CH2]N(C)C=O + O=[N+][O-] | 54.2 |

CCc1cnc(F)nc1

| bond | radicals formed | bond dissociation enthalpy (kcal/mol) |
| --- | --- | --- |
| C-C | methyl radical, [CH3] + [CH2]c1cnc(F)nc1 | 79.0 |
| C-C | ethyl radical, [CH2]C + Fc1nc[c]cn1 | 105.9 |
| C-F | CCc1cn[c]nc1 + fluorine atom, [F] | 129.5 |
| C-H | [CH2]Cc1cnc(F)nc1 + hydrogen atom, [H] | 101.9 |
| C-H | C[CH]c1cnc(F)nc1 + hydrogen atom, [H] | 88.6 |
| C-H | CCc1[c]nc(F)nc1 + hydrogen atom, [H] | 107.5 |

O=C(CS)OCO

| bond | radicals formed | bond dissociation enthalpy (kcal/mol) |
| --- | --- | --- |
| C-C | O=[C]OCO + [CH2]S | 86.0 |
| C-S | [CH2]C(=O)OCO + sulfanyl radical, [SH] | 68.7 |
| C-O | O=[C]CS + [O]CO | 97.9 |
| C-O | [O]C(=O)CS + [CH2]O | 92.9 |
| C-O | [CH2]OC(=O)CS + hydroxyl radical, [OH] | 100.6 |
| C-H | O=C([CH]S)OCO + hydrogen atom, [H] | 83.5 |
| S-H | O=C(C[S])OCO + hydrogen atom, [H] | 87.6 |
| C-H | O=C(CS)O[CH]O + hydrogen atom, [H] | 98.2 |
| O-H | [O]COC(=O)CS + hydrogen atom, [H] | 107.3 |

CC(=O)NC=CCCN

| bond | radicals formed | bond dissociation enthalpy (kcal/mol) |
| --- | --- | --- |
| C-C | methyl radical, [CH3] + NCCC=CN[C]=O | 89.1 |
| C-N | acetyl radical, C[C]=O + [NH]C=CCCN | 84.0 |
| C-N | CC([NH])=O + [CH]=CCCN | 112.6 |
| C-C | [CH]=CNC(C)=O + [CH2]CN | 105.2 |
| C-C | [CH2]C=CNC(C)=O + [CH2]N | 68.3 |
| C-N | [CH2]CC=CNC(C)=O + amino radical, [NH2] | 89.1 |
| C-H | [CH2]C(=O)NC=CCCN + hydrogen atom, [H] | 98.5 |
| N-H | CC(=O)[N]C=CCCN + hydrogen atom, [H] | 96.0 |
| C-H | CC(=O)N[C]=CCCN + hydrogen atom, [H] | 109.6 |
| C-H | CC(=O)NC=[C]CCN + hydrogen atom, [H] | 110.3 |
| C-H | CC(=O)NC=C[CH]CN + hydrogen atom, [H] | 82.9 |
| C-H | CC(=O)NC=CC[CH]N + hydrogen atom, [H] | 93.5 |
| N-H | CC(=O)NC=CCC[NH] + hydrogen atom, [H] | 101.9 |

OB(O)C=CCCl

| bond | radicals formed | bond dissociation enthalpy (kcal/mol) |
| --- | --- | --- |
| B-O | hydroxyl radical, [OH] + O[B]C=CCCl | 147.9 |
| C-B | O[B]O + [CH]=CCCl | 116.3 |
| C-C | [CH]=CB(O)O + [CH2]Cl | 96.7 |
| C-Cl | [CH2]C=CB(O)O + chlorine atom, [Cl] | 67.6 |
| O-H | [O]B(O)C=CCCl + hydrogen atom, [H] | 115.1 |
| C-H | OB(O)[C]=CCCl + hydrogen atom, [H] | 104.5 |
| C-H | OB(O)C=[C]CCl + hydrogen atom, [H] | 105.2 |
| C-H | OB(O)C=C[CH]Cl + hydrogen atom, [H] | 81.8 |

NNc1cn[nH]n1

| bond | radicals formed | bond dissociation enthalpy (kcal/mol) |
| --- | --- | --- |
| N-N | amino radical, [NH2] + [NH]c1cn[nH]n1 | 54.7 |
| C-N | [NH]N + [c]1cn[nH]n1 | 90.6 |
| N-H | [NH]Nc1cn[nH]n1 + hydrogen atom, [H] | 81.6 |
| N-H | N[N]c1cn[nH]n1 + hydrogen atom, [H] | 74.0 |
| C-H | NNc1[c]n[nH]n1 + hydrogen atom, [H] | 120.2 |
| N-H | NNC1=N[N]N=C1 + hydrogen atom, [H] | 93.6 |

CC(C)CCS

| bond | radicals formed | bond dissociation enthalpy (kcal/mol) |
| --- | --- | --- |
| C-C | methyl radical, [CH3] + C[CH]CCS | 88.1 |
| C-C | isopropyl radical, C[CH]C + [CH2]CS | 86.6 |
| C-C | [CH2]C(C)C + [CH2]S | 83.1 |
| C-S | [CH2]CC(C)C + sulfanyl radical, [SH] | 74.7 |
| C-H | [CH2]C(C)CCS + hydrogen atom, [H] | 101.7 |
| C-H | C[C](C)CCS + hydrogen atom, [H] | 96.6 |
| C-H | CC(C)[CH]CS + hydrogen atom, [H] | 98.0 |
| C-H | CC(C)C[CH]S + hydrogen atom, [H] | 93.2 |
| S-H | CC(C)CC[S] + hydrogen atom, [H] | 86.8 |

NN=CC(F)(F)F

| bond | radicals formed | bond dissociation enthalpy (kcal/mol) |
| --- | --- | --- |
| N-N | amino radical, [NH2] + [N]=CC(F)(F)F | 66.2 |
| C-C | [CH]=NN + F[C](F)F | 98.1 |
| C-F | NN=C[C](F)F + fluorine atom, [F] | 114.0 |
| N-H | [NH]N=CC(F)(F)F + hydrogen atom, [H] | 92.0 |
| C-H | NN=[C]C(F)(F)F + hydrogen atom, [H] | 104.3 |